**Calculated enthalpies of homolysis (isolated molecules, 298.15 K, some bonds left out, ±0.6 kcal/mol)**

CC(C)OCCc1ccc(N(C)C)c(OC(F)(F)F)c1Cl

bond	radicals formed	enthalpy of homolysis (kcal/mol)
C-O	CC(C)OCCc1ccc(N(C)C)c([O])c1Cl + F[C](F)F	70.5
C-N	C[N]c1ccc(CCOC(C)C)c(Cl)c1OC(F)(F)F + [CH3] (methyl radical)	71.0
C-C	[CH2]OC(C)C + [CH2]c1ccc(N(C)C)c(OC(F)(F)F)c1Cl	74.3
C-C	[CH3] (methyl radical) + C[CH]OCCc1ccc(N(C)C)c(OC(F)(F)F)c1Cl	86.4
C-O	C[CH]C (isopropyl radical) + CN(C)c1ccc(CC[O])c(Cl)c1OC(F)(F)F	86.8
C-O	CC(C)[O] + [CH2]Cc1ccc(N(C)C)c(OC(F)(F)F)c1Cl	87.8
C-H	CC(C)OC[CH]c1ccc(N(C)C)c(OC(F)(F)F)c1Cl + [H] (hydrogen atom)	89.0
C-H	[CH2]N(C)c1ccc(CCOC(C)C)c(Cl)c1OC(F)(F)F + [H] (hydrogen atom)	90.8
C-N	CC(C)OCCc1cc[c]c(OC(F)(F)F)c1Cl + C[N]C	93.7
C-H	CC(C)O[CH]Cc1ccc(N(C)C)c(OC(F)(F)F)c1Cl + [H] (hydrogen atom)	94.1
C-H	C[C](C)OCCc1ccc(N(C)C)c(OC(F)(F)F)c1Cl + [H] (hydrogen atom)	95.2
C-Cl	CC(C)OCCc1[c]c(OC(F)(F)F)c(N(C)C)cc1 + [Cl] (chlorine atom)	95.7
C-H	[CH2]C(C)OCCc1ccc(N(C)C)c(OC(F)(F)F)c1Cl + [H] (hydrogen atom)	102.0
C-O	CC(C)OCCc1ccc(N(C)C)[c]c1Cl + [O]C(F)(F)F	105.5
C-C	[CH2]COC(C)C + CN(C)c1cc[c]c(Cl)c1OC(F)(F)F	107.2
C-H	CC(C)OCCc1c[c]c(N(C)C)c(OC(F)(F)F)c1Cl + [H] (hydrogen atom)	112.7
C-H	CC(C)OCCc1[c]cc(N(C)C)c(OC(F)(F)F)c1Cl + [H] (hydrogen atom)	113.0
C-F	CC(C)OCCc1ccc(N(C)C)c(O[C](F)F)c1Cl + [F] (fluorine atom)	126.2

CN(C)N1CCOC(C2CC2)C1

bond	radicals formed	enthalpy of homolysis (kcal/mol)
N-N	C[N]C + C1COC(C2CC2)C[N]1	57.3
C-N	[CH3] (methyl radical) + C[N]N1CCOC(C2CC2)C1	64.4
C-H	[CH2]N(C)N1CCOC(C2CC2)C1 + [H] (hydrogen atom)	92.8
C-H	CN(C)N1[CH]C(C2CC2)OCC1 + [H] (hydrogen atom)	93.1
C-H	CN(C)N1[CH]COC(C2CC2)C1 + [H] (hydrogen atom)	93.2
C-H	CN(C)N1CCO[C](C2CC2)C1 + [H] (hydrogen atom)	94.9
C-H	CN(C)N1C[CH]OC(C2CC2)C1 + [H] (hydrogen atom)	97.2
C-C	CN(C)N1C[CH]OCC1 + [CH]1CC1	98.6
C-H	CN(C)N1CCOC([C]2CC2)C1 + [H] (hydrogen atom)	107.8
C-H	CN(C)N1CCOC(C2[CH]C2)C1 + [H] (hydrogen atom)	108.9

CC(C)(C)ONC1C(Cl)CCCC1C(=O)O

bond	radicals formed	enthalpy of homolysis (kcal/mol)
N-O	CC(C)(C)[O] + [NH]C1C(Cl)CCCC1C(=O)O	58.1
C-O	C[C](C)C (tert-butyl radical) + [O]NC1C(Cl)CCCC1C(=O)O	59.4
C-N	CC(C)(C)O[NH] + O=C(O)C1[CH]C(Cl)CCC1	70.0
N-H	CC(C)(C)O[N]C1C(Cl)CCCC1C(=O)O + [H] (hydrogen atom)	81.9
C-Cl	CC(C)(C)ONC1[CH]CCCC1C(=O)O + [Cl] (chlorine atom)	85.7
C-C	[CH3] (methyl radical) + C[C](C)ONC1C(Cl)CCCC1C(=O)O	87.7
C-C	CC(C)(C)ONC1[CH]CCCC1Cl + O=[C]O	92.2
C-H	CC(C)(C)ONC1[C](C(=O)O)CCCC1Cl + [H] (hydrogen atom)	94.1
C-H	CC(C)(C)ON[C]1C(Cl)CCCC1C(=O)O + [H] (hydrogen atom)	94.5
C-H	CC(C)(C)ONC1[C](Cl)CCCC1C(=O)O + [H] (hydrogen atom)	97.9
C-H	CC(C)(C)ONC1C(Cl)[CH]CCC1C(=O)O + [H] (hydrogen atom)	98.9
C-H	CC(C)(C)ONC1C(Cl)C[CH]CC1C(=O)O + [H] (hydrogen atom)	99.5
C-H	CC(C)(C)ONC1C(Cl)CC[CH]C1C(=O)O + [H] (hydrogen atom)	100.0
C-H	[CH2]C(C)(C)ONC1C(Cl)CCCC1C(=O)O + [H] (hydrogen atom)	102.8
O-H	CC(C)(C)ONC1C(Cl)CCCC1C([O])=O + [H] (hydrogen atom)	109.3
C-O	CC(C)(C)ONC1C(Cl)CCCC1[C]=O + [OH] (hydroxyl radical)	109.6

CC(=O)CCN(C)C(=O)CCF

bond	radicals formed	enthalpy of homolysis (kcal/mol)
C-C	[CH2]C(C)=O + [CH2]N(C)C(=O)CCF	79.2
C-C	[CH3] (methyl radical) + CN(CC[C]=O)C(=O)CCF	85.6
C-C	C[C]=O (acetyl radical) + [CH2]CN(C)C(=O)CCF	85.9
C-C	CC(=O)CCN(C)[C]=O + [CH2]CF	86.6
C-C	[CH2]C(=O)N(C)CCC(C)=O + [CH2]F	88.7
C-N	CC(=O)CC[N]C(=O)CCF + [CH3] (methyl radical)	90.9
C-N	[CH2]CC(C)=O + C[N]C(=O)CCF	92.0
C-N	C[N]CCC(C)=O + O=[C]CCF	92.9
C-H	[CH2]N(CCC(C)=O)C(=O)CCF + [H] (hydrogen atom)	93.2
C-H	CC(=O)[CH]CN(C)C(=O)CCF + [H] (hydrogen atom)	93.7
C-H	CC(=O)C[CH]N(C)C(=O)CCF + [H] (hydrogen atom)	95.0
C-H	CC(=O)CCN(C)C(=O)[CH]CF + [H] (hydrogen atom)	95.9
C-H	[CH2]C(=O)CCN(C)C(=O)CCF + [H] (hydrogen atom)	96.6
C-H	CC(=O)CCN(C)C(=O)C[CH]F + [H] (hydrogen atom)	100.7
C-F	[CH2]CC(=O)N(C)CCC(C)=O + [F] (fluorine atom)	113.7

CC(CN)c1ccc(Cl)cc1

bond	radicals formed	enthalpy of homolysis (kcal/mol)
C-C	C[CH]c1ccc(Cl)cc1 + [CH2]N	69.8
C-C	[CH3] (methyl radical) + NC[CH]c1ccc(Cl)cc1	78.7
C-N	[CH2]C(C)c1ccc(Cl)cc1 + [NH2] (amino radical)	86.6
C-H	C[C](CN)c1ccc(Cl)cc1 + [H] (hydrogen atom)	88.2
C-H	CC([CH]N)c1ccc(Cl)cc1 + [H] (hydrogen atom)	91.6
C-Cl	CC(CN)c1cc[c]cc1 + [Cl] (chlorine atom)	97.2
N-H	CC(C[NH])c1ccc(Cl)cc1 + [H] (hydrogen atom)	100.3
C-H	[CH2]C(CN)c1ccc(Cl)cc1 + [H] (hydrogen atom)	101.4
C-C	C[CH]CN + Clc1cc[c]cc1	103.1
C-H	CC(CN)c1[c]cc(Cl)cc1 + [H] (hydrogen atom)	112.8
C-H	CC(CN)c1c[c]c(Cl)cc1 + [H] (hydrogen atom)	114.2

CC(=O)c1cc(C(F)(F)F)nc([N+](=O)[O-])n1

bond	radicals formed	enthalpy of homolysis (kcal/mol)
C-C	[CH3] (methyl radical) + O=[C]c1cc(C(F)(F)F)nc([N+](=O)[O-])n1	91.1
C-C	C[C]=O (acetyl radical) + O=[N+]([O-])c1n[c]cc(C(F)(F)F)n1	94.2
C-H	[CH2]C(=O)c1cc(C(F)(F)F)nc([N+](=O)[O-])n1 + [H] (hydrogen atom)	95.4
C-C	CC(=O)c1c[c]nc([N+](=O)[O-])n1 + F[C](F)F	102.1
C-F	CC(=O)c1cc([C](F)F)nc([N+](=O)[O-])n1 + [F] (fluorine atom)	115.5
C-H	CC(=O)c1[c]c(C(F)(F)F)nc([N+](=O)[O-])n1 + [H] (hydrogen atom)	119.0

COC(=O)c1cccc2cc(N)[nH]c12

bond	radicals formed	enthalpy of homolysis (kcal/mol)
N-H	COC(=O)c1cccc2cc([NH])[nH]c12 + [H] (hydrogen atom)	81.2
C-O	[CH3] (methyl radical) + Nc1cc2cccc(C([O])=O)c2[nH]1	89.0
N-H	COC(=O)c1cccc2c1[N]C(N)=C2 + [H] (hydrogen atom)	91.1
C-H	[CH2]OC(=O)c1cccc2cc(N)[nH]c12 + [H] (hydrogen atom)	99.0
C-O	C[O] (methoxy radical) + Nc1cc2cccc([C]=O)c2[nH]1	101.0
C-N	COC(=O)c1cccc2c[c][nH]c12 + [NH2] (amino radical)	110.2
C-H	COC(=O)c1cc[c]c2cc(N)[nH]c12 + [H] (hydrogen atom)	112.9
C-H	COC(=O)c1c[c]cc2cc(N)[nH]c12 + [H] (hydrogen atom)	113.1
C-C	CO[C]=O + Nc1cc2ccc[c]c2[nH]1	113.6
C-H	COC(=O)c1[c]ccc2cc(N)[nH]c12 + [H] (hydrogen atom)	114.2
C-H	COC(=O)c1cccc2[c]c(N)[nH]c12 + [H] (hydrogen atom)	120.6

COCC(=O)C1CC1

bond	radicals formed	enthalpy of homolysis (kcal/mol)
C-O	C[O] (methoxy radical) + [CH2]C(=O)C1CC1	78.0
C-C	[CH2]OC + O=[C]C1CC1	79.4
C-O	[CH3] (methyl radical) + [O]CC(=O)C1CC1	82.9
C-H	CO[CH]C(=O)C1CC1 + [H] (hydrogen atom)	84.2
C-C	COC[C]=O + [CH]1CC1	95.5
C-H	[CH2]OCC(=O)C1CC1 + [H] (hydrogen atom)	96.5
C-H	COCC(=O)[C]1CC1 + [H] (hydrogen atom)	106.5
C-H	COCC(=O)C1[CH]C1 + [H] (hydrogen atom)	109.4